**Vibrations (computed, isolated molecules, harmonic)**

C=C[C@H](Br)OC(=O)CN(C)C, C7H12BrNO2:

Vibrational wavenumbers, cm⁻¹: 24, 45, 63, 95, 118, 132, 181, 225, 239, 240, 288, 317, 362, 381, 411, 478, 528, 575, 608, 731, 761, 858, 911, 955, 977, 989, 1012, 1031, 1078, 1104, 1125, 1145, 1164, 1197, 1201, 1237, 1322, 1339, 1366, 1377, 1400, 1444, 1448, 1453, 1476, 1488, 1500, 1521, 1534, 1691, 1822, 2997, 3004, 3040, 3078, 3082, 3087, 3116, 3118, 3135, 3166, 3191, 3262
Zero-point energy: 5.099 eV
Entropy at 298.15 K (vibrations below 60 cm^-1 counted as 60): 480.0 J/(mol K)
Rotational constants (GHz): 1.344, 0.402, 0.336

C=C[C@H](Br)OC(=O)CO, C5H7BrO3:

Vibrational wavenumbers, cm⁻¹: 44, 62, 86, 94, 131, 233, 277, 289, 336, 361, 391, 496, 571, 628, 726, 755, 929, 956, 960, 1008, 1041, 1052, 1132, 1194, 1228, 1242, 1262, 1314, 1319, 1352, 1465, 1475, 1502, 1694, 1811, 3033, 3082, 3152, 3154, 3191, 3251, 3772
Zero-point energy: 3.227 eV
Entropy at 298.15 K (vibrations below 60 cm^-1 counted as 60): 430.2 J/(mol K)
Rotational constants (GHz): 1.672, 0.641, 0.512

C=C[C@H](C#N)OC(=O)CCC, C8H11NO2:

Vibrational wavenumbers, cm⁻¹: 24, 49, 68, 80, 121, 151, 165, 219, 256, 287, 320, 343, 399, 448, 552, 592, 623, 669, 687, 798, 875, 894, 918, 944, 971, 1001, 1011, 1048, 1076, 1110, 1132, 1133, 1196, 1258, 1308, 1322, 1325, 1382, 1387, 1411, 1422, 1459, 1466, 1493, 1509, 1517, 1699, 1811, 2299, 3039, 3049, 3058, 3077, 3092, 3101, 3118, 3126, 3157, 3185, 3254
Zero-point energy: 4.865 eV
Entropy at 298.15 K (vibrations below 60 cm^-1 counted as 60): 460.2 J/(mol K)
Rotational constants (GHz): 2.417, 0.540, 0.487